**Isomers, computed (isolated molecules, 298.15 K)**

C7H14Cl2NP (±0.009 eV)

isomer	relative enthalpy (eV)
CP(C)[C@H]1[C@H](N)[C@@H](Cl)C[C@H]1Cl	0.111
CP(C)[C@H]1[C@H](N)[C@H](Cl)C[C@H]1Cl	0.104
CP(C)[C@H]1[C@@H](N)[C@H](Cl)C[C@H]1Cl	0.093
CP(C)[C@H]1[C@H](N)[C@@H](Cl)C[C@@H]1Cl	0.000

C14H13N7O (±0.014 eV)

isomer	relative enthalpy (eV)
O/N=C\c1cncnc1CCCc1ccnc2ncnnc12	0.046
O/N=C/c1cncnc1CCCc1ccnc2ncnnc12	0.000

C8H15FO2Si (±0.02 eV)

isomer	relative enthalpy (eV)
C[Si](C)(C)CC(=O)/C=C(\O)CF	0.336
C[Si](C)(C)[C@H]1C(=O)OC[C@@H]1CF	0.000

C14H17P (±0.011 eV)

isomer	relative enthalpy (eV)
CP(C)/C=C/C=C\C=C/c1ccccc1	0.176
CP(C)/C=C/C=C/C=C\c1ccccc1	0.106
CP(C)/C=C/C=C\C=C\c1ccccc1	0.063
CP(C)/C=C/C=C/C=C/c1ccccc1	0.000

C11H13NO (±0.01 eV)

isomer	relative enthalpy (eV)
OCC/C=C\C=N/c1ccccc1	0.191
OCC/C=C/C=N\c1ccccc1	0.114
OCC/C=C\C=N\c1ccccc1	0.044
OCC/C=C/C=N/c1ccccc1	0.000

C11H13NO (±0.01 eV)

isomer	relative enthalpy (eV)
COC/C=C\C=N/c1ccccc1	0.207
COC/C=C/C=N\c1ccccc1	0.092
COC/C=C\C=N\c1ccccc1	0.086
COC/C=C/C=N/c1ccccc1	0.000